# Calculated reaction energies (isolated molecules, 298.15 K, machine-learned potential, ±3 kJ/mol)

reaction: type | heat of reaction (kJ/mol) | Gibbs energy of reaction (kJ/mol)
- c1ncc2ccsc2n1 + ClCl ⇌ Clc1ncc2ccsc2n1 + Cl: chlorination of the aromatic ring | -123 | -121
- c1ncc2ccsc2n1 + ClCl ⇌ Clc1ncnc2sccc12 + Cl: chlorination of the aromatic ring | -132 | -129
- c1ncc2ccsc2n1 + O[N+](=O)[O-] ⇌ O=[N+]([O-])c1csc2ncncc12 + O: nitration of the aromatic ring with nitric acid | -113 | -107
- c1ncc2ccsc2n1 + O[N+](=O)[O-] ⇌ O=[N+]([O-])c1cc2cncnc2s1 + O: nitration of the aromatic ring with nitric acid | -103 | -97
- N#CCC(N)C[N+](=O)[O-] + C ⇌ CC[N+](=O)[O-] + N#CCCN: exchange of groups with methane | 17 | 7
- N#CCC(N)C[N+](=O)[O-] + O ⇌ NC(=O)CC(N)C[N+](=O)[O-]: addition of water to the C≡N bond | -83 | -32
- N#CCC(N)C[N+](=O)[O-] + C ⇌ C#N + CCC(N)C[N+](=O)[O-]: exchange of groups with methane | 37 | 37
- N#CCC(N)C[N+](=O)[O-] + ClCl ⇌ N#CC(Cl)C(N)C[N+](=O)[O-] + Cl: chlorination of a saturated carbon | -100 | -95
- COC(C)CC1CC1 + C ⇌ CCC1CC1 + CCOC: exchange of groups with methane | 24 | 16
- COC(C)CC1CC1 + [H][H] ⇌ COC(C)CC(C)C: opening of the three-membered ring with hydrogen | -156 | -122
- COC(C)CC1CC1 + [H][H] ⇌ CCCCC(C)OC: opening of the three-membered ring with hydrogen | -150 | -119
- COC(C)CC1CC1 + ClCl ⇌ COC(C)CC1CC1Cl + Cl: chlorination of a saturated carbon | -120 | -117
- CC(=O)CC=NCC=O + OO ⇌ CC(=O)CC=NCC(=O)O + O: oxidation of the C(=O)-H group with hydrogen peroxide | -370 | -361
- CC(=O)CC=NCC=O + CO ⇌ COC(C)(O)CC=NCC=O: addition of methanol to the carbonyl group | -50 | 13
- CC(=O)CC=NCC=O + O ⇌ CC(O)(O)CC=NCC=O: hydration of the carbonyl group | -36 | 20
- CC(=O)CC=NCC=O + [H][H] ⇌ CC(=O)CC=NCCO: hydrogenation of the C=O bond | -84 | -44